Calculated positions (Å), relaxed molecules. Atoms in no particular order

atom x y z
H1 0.320 -1.783 2.216
H2 0.483 2.265 0.013
O3 -2.606 1.985 -0.825
H4 0.799 -2.981 -1.878
C5 -1.316 1.612 -0.868
O6 -0.865 0.937 -1.761
C7 0.151 -0.053 1.475
O8 0.023 -0.912 2.520
C9 0.956 -1.807 -0.105
H10 1.954 -1.624 -1.967
H11 -0.963 3.020 0.690
C12 -0.541 2.083 0.334
H13 -1.352 1.174 2.201
O14 0.749 -2.745 0.642
C15 1.206 -0.419 0.468
C16 -0.614 1.043 1.422
H17 1.256 0.310 -0.334
C18 0.982 -1.951 -1.593
H19 2.174 -0.462 0.976
H20 -3.033 1.590 -1.595
H21 0.238 -1.282 -2.026

Bonds of each atom but hydrogen, with their lengths:
O3: C5 1.344, H20 0.965
C5: O3 1.344, O6 1.207, C12 1.506
O6: C5 1.207
C7: O8 1.359, C15 1.504, C16 1.338
O8: H1 0.969, C7 1.359
C9: O14 1.217, C15 1.522, C18 1.495
C12: H2 1.088, C5 1.506, H11 1.088, C16 1.507
O14: C9 1.217
C15: C7 1.504, C9 1.522, H17 1.085, H19 1.094
C16: C7 1.338, C12 1.507, H13 1.081
C18: H4 1.084, C9 1.495, H10 1.092, H21 1.090

Double bonds: C5=O6, C7=C16, C9=O14

C7=C16 E: O8 and C12 on opposite sides

SMILES: CC(=O)C/C(O)=C\CC(=O)O

Atoms in the order of the SMILES: C18, C9, O14, C15, C7, O8, C16, C12, C5, O6, O3


atom x y z
H1 1.642 1.968 1.708
C2 -0.315 0.136 0.738
C3 -0.846 -1.286 1.012
N4 -0.291 0.670 -1.781
H5 -1.785 -1.260 1.562
C6 1.790 1.584 0.698
C7 -1.055 -1.484 -0.504
H8 0.516 0.117 -2.040
H9 -0.179 -1.951 -0.951
C10 -0.988 0.051 -0.674
O11 1.852 -0.771 0.341
C12 1.184 0.213 0.589
H13 -1.957 -1.989 -0.844
H14 2.850 1.547 0.468
H15 -0.671 0.947 1.371
H16 -1.982 0.490 -0.608
H17 -0.888 0.725 -2.594
H18 -0.148 -1.962 1.497
H19 1.273 2.255 0.011

Bonds of each atom but hydrogen, with their lengths:
C2: C3 1.542, C10 1.566, C12 1.508, H15 1.089
C3: C2 1.542, H5 1.089, C7 1.543, H18 1.086
N4: H8 1.012, C10 1.447, H17 1.010
C6: H1 1.091, C12 1.503, H14 1.085, H19 1.091
C7: C3 1.543, H9 1.089, C10 1.546, H13 1.088
C10: C2 1.566, N4 1.447, C7 1.546, H16 1.089
O11: C12 1.215
C12: C2 1.508, C6 1.503, O11 1.215

Double bond: O11=C12

SMILES: CC(=O)[C@@H]1CC[C@@H]1N

Atoms in the order of the SMILES: C6, C12, O11, C2, C3, C7, C10, N4